Calculated positions (Å), molecules relaxed and distorted. Atoms in the order of the SMILES, hydrogens last

CC#C[C@@H]1C[C@H]1C(C)=O

Relaxed:
atom x y z
C1 -0.690 2.894 2.679
C2 -0.176 2.050 1.604
C3 0.256 1.353 0.718
C4 0.759 0.522 -0.342
C5 0.135 0.578 -1.698
C6 -0.112 -0.631 -0.835
C7 0.607 -1.884 -1.191
C8 -0.074 -3.174 -0.827
O9 1.691 -1.853 -1.738
H10 0.113 3.183 3.354
H11 -1.139 3.801 2.278
H12 -1.445 2.366 3.257
H13 1.814 0.291 -0.323
H14 -0.691 1.258 -1.837
H15 0.794 0.421 -2.539
H16 -1.080 -0.728 -0.368
H17 -1.049 -3.227 -1.313
H18 0.539 -4.017 -1.128
H19 -0.249 -3.203 0.249

0.640 eV higher:
atom x y z
C1 -0.690 2.894 2.679
C2 -0.176 2.050 1.604
C3 0.256 1.353 0.718
C4 0.759 0.522 -0.342
C5 0.135 0.578 -1.698
C6 -0.228 -0.643 -0.779
C7 0.607 -1.884 -1.191
C8 -0.074 -3.174 -0.827
O9 1.691 -1.853 -1.738
H10 0.113 3.183 3.354
H11 -1.139 3.801 2.278
H12 -1.445 2.366 3.257
H13 1.814 0.291 -0.323
H14 -0.691 1.258 -1.837
H15 0.794 0.421 -2.539
H16 -1.080 -0.728 -0.368
H17 -1.049 -3.227 -1.313
H18 0.539 -4.017 -1.128
H19 -0.249 -3.203 0.249

C=CS

Relaxed:
atom x y z
C1 0.455 -0.060 0.813
C2 -0.339 -0.501 -0.161
S3 -0.791 0.345 -1.625
H4 0.916 0.918 0.778
H5 0.656 -0.683 1.671
H6 -0.789 -1.484 -0.107
H7 -0.106 1.466 -1.371

0.625 eV higher:
atom x y z
C1 0.455 -0.060 0.813
C2 -0.394 -0.620 -0.154
S3 -0.791 0.345 -1.625
H4 0.916 0.918 0.778
H5 0.656 -0.683 1.671
H6 -0.789 -1.484 -0.107
H7 -0.106 1.466 -1.371

N#Cc1ccc(F)cc1

Relaxed:
atom x y z
N1 -1.652 3.270 -0.065
C2 -1.136 2.234 -0.048
C3 -0.488 0.955 -0.023
C4 -1.230 -0.207 -0.245
C5 -0.603 -1.444 -0.217
C6 0.758 -1.491 0.033
F7 1.365 -2.683 0.061
C8 1.516 -0.354 0.255
C9 0.884 0.879 0.227
H10 -2.290 -0.139 -0.436
H11 -1.148 -2.361 -0.383
H12 2.574 -0.445 0.447
H13 1.447 1.785 0.397

5.104 eV higher:
atom x y z
N1 -1.548 3.196 0.056
C2 -0.991 2.302 -0.221
C3 -0.508 0.951 -0.125
C4 -1.237 -0.393 -0.319
C5 -0.573 -1.453 -0.177
C6 0.865 -1.452 0.013
F7 1.317 -2.672 0.026
C8 1.637 -0.254 0.270
C9 0.992 0.846 0.411
H10 -2.081 -0.047 -0.444
H11 -1.160 -2.428 -0.253
H12 2.454 -0.581 0.443
H13 1.574 1.771 0.394

C=C[C@@H]1CC[C@@H](CC#N)C1=O

Relaxed:
atom x y z
C1 -0.833 2.052 2.584
C2 -1.216 1.669 1.368
C3 -0.773 0.412 0.690
C4 0.365 -0.394 1.312
C5 0.888 -1.244 0.147
C6 0.876 -0.276 -1.034
C7 0.806 -0.870 -2.438
C8 -0.325 -1.791 -2.569
N9 -1.221 -2.521 -2.619
C10 -0.310 0.643 -0.745
O11 -0.798 1.407 -1.539
H12 -0.160 1.458 3.186
H13 -1.191 2.977 3.010
H14 -1.892 2.289 0.792
H15 -1.643 -0.250 0.574
H16 0.044 -0.996 2.160
H17 1.148 0.284 1.658
H18 1.873 -1.666 0.337
H19 0.199 -2.069 -0.046
H20 1.762 0.364 -0.987
H21 0.681 -0.068 -3.163
H22 1.720 -1.411 -2.678

4.696 eV higher:
atom x y z
C1 -0.942 1.988 2.663
C2 -1.254 1.762 1.330
C3 -0.753 0.351 0.709
C4 0.280 -0.416 1.395
C5 0.872 -1.287 0.193
C6 0.855 -0.267 -0.928
C7 0.803 -0.896 -2.355
C8 -0.420 -1.851 -2.590
N9 -1.205 -2.448 -2.433
C10 -0.373 0.651 -0.664
O11 -0.807 1.375 -1.504
H12 -0.174 1.454 3.288
H13 -1.143 2.980 2.925
H14 -1.836 2.347 0.833
H15 -1.696 -0.196 0.793
H16 0.112 -0.927 2.224
H17 1.118 0.389 1.641
H18 1.855 -1.610 0.286
H19 0.074 -1.974 -0.095
H20 1.838 0.377 -1.022
H21 0.707 0.008 -3.137
H22 1.791 -1.392 -2.721

C#CC[C@@H](CCO)OC(C)=O

Relaxed:
atom x y z
C1 2.740 -1.803 0.690
C2 1.907 -1.592 -0.155
C3 0.886 -1.325 -1.164
C4 -0.326 -0.579 -0.609
C5 -1.040 -1.333 0.494
C6 -2.218 -0.575 1.090
O7 -1.826 0.420 2.018
O8 0.084 0.695 -0.062
C9 0.352 1.673 -0.959
C10 0.770 2.931 -0.261
O11 0.260 1.524 -2.148
H12 3.477 -1.993 1.430
H13 1.314 -0.745 -1.980
H14 0.535 -2.267 -1.588
H15 -1.007 -0.376 -1.436
H16 -0.336 -1.586 1.289
H17 -1.398 -2.269 0.061
H18 -2.853 -1.264 1.643
H19 -2.824 -0.140 0.287
H20 -1.108 0.911 1.610
H21 0.975 3.699 -0.998
H22 -0.020 3.261 0.411
H23 1.658 2.736 0.337

0.170 eV higher:
atom x y z
C1 2.740 -1.803 0.690
C2 1.907 -1.592 -0.155
C3 0.886 -1.325 -1.164
C4 -0.326 -0.579 -0.609
C5 -1.040 -1.333 0.494
C6 -2.218 -0.575 1.090
O7 -1.826 0.420 2.018
O8 0.084 0.695 -0.062
C9 0.352 1.673 -0.959
C10 0.770 2.931 -0.261
O11 0.260 1.524 -2.148
H12 3.418 -1.977 1.371
H13 1.314 -0.745 -1.980
H14 0.535 -2.267 -1.588
H15 -1.007 -0.376 -1.436
H16 -0.336 -1.586 1.289
H17 -1.398 -2.269 0.061
H18 -2.853 -1.264 1.643
H19 -2.824 -0.140 0.287
H20 -1.108 0.911 1.610
H21 0.975 3.699 -0.998
H22 -0.020 3.261 0.411
H23 1.658 2.736 0.337

O=C(O)CC/C(=N\O)c1cccs1

2.671 eV higher:
atom x y z
O1 -1.573 0.205 -3.163
C2 -0.462 -0.079 -3.119
O3 0.528 -0.076 -4.054
C4 0.197 -0.526 -1.719
C5 -0.737 -0.600 -0.512
C6 -0.236 -0.909 0.664
N7 0.190 -2.079 1.116
O8 -0.086 -3.004 0.133
C9 0.192 0.287 1.634
C10 0.028 1.564 1.478
C11 0.413 2.299 2.482
C12 1.036 1.577 3.453
S13 1.044 -0.116 3.070
H14 -0.083 0.179 -4.813
H15 0.944 0.288 -1.552
H16 0.669 -1.400 -1.829
H17 -1.358 0.307 -0.505
H18 -1.458 -1.315 -0.796
H19 0.143 -3.810 0.510
H20 -0.455 1.906 0.593
H21 0.352 3.364 2.544
H22 1.514 1.914 4.479

Relaxed:
atom x y z
O1 -1.626 0.189 -3.188
C2 -0.469 -0.104 -3.030
O3 0.425 -0.108 -4.040
C4 0.169 -0.492 -1.728
C5 -0.851 -0.581 -0.599
C6 -0.169 -0.875 0.704
N7 0.185 -2.052 1.077
O8 -0.156 -3.017 0.121
C9 0.174 0.215 1.611
C10 -0.055 1.558 1.434
C11 0.424 2.346 2.513
C12 1.006 1.585 3.487
S13 0.982 -0.083 3.104
H14 -0.060 0.161 -4.831
H15 0.941 0.248 -1.505
H16 0.682 -1.443 -1.863
H17 -1.410 0.349 -0.531
H18 -1.564 -1.374 -0.815
H19 0.138 -3.828 0.540
H20 -0.548 1.968 0.566
H21 0.338 3.420 2.563
H22 1.446 1.919 4.411